**Calculated interaction energies (isolated molecules, molecules kept rigid in the shapes that they have in contact, zero with the same shapes far apart, ±0.4 kJ/mol)**

CCC(C)=O and CC(=O)O, O···H:

distance (Å): energy (kJ/mol)
1.35: -13
1.55: -39
1.75: -44
1.95: -41
2.15: -36
2.45: -27
2.75: -20
3.25: -12
3.75: -7
4.75: -3
5.75: -2
7.75: -1

FCCCBr and Cc1ccccc1, Br···C:

3.35: -14
3.55: -22
3.75: -24
3.95: -23
4.15: -20
4.45: -16
4.75: -12
5.25: -8
5.75: -5
6.75: -2
7.75: -1
9.75: 0